**Calculated bond lengths and angles (isolated molecules, atoms numbered as in the SMILES, hydrogens last)**

**COC(=O)CC(=C=O)C(=O)OC**

bond,length (Å)
C1-O2,1.433
O2-C3,1.339
C3=O4,1.202
C3-C5,1.515
C5-C6,1.497
C6=C7,1.325
C7=O8,1.154
C6-C9,1.460
C9=O10,1.207
C9-O11,1.344
O11-C12,1.432

angle,value (degrees)
C1-O2-C3,114.3
O2-C3-O4,124.2
O2-C3-C5,110.3
O4-C3-C5,125.5
C3-C5-C6,112.1
C5-C6-C7,122.3
C5-C6-C9,118.8
C7-C6-C9,118.7
C6-C7-O8,178.7
C6-C9-O10,123.2
C6-C9-O11,112.5
O10-C9-O11,124.3
C9-O11-C12,114.4

**COC(=O)CC(=C=O)C(N)=O**

bond,length (Å)
C1-O2,1.436
O2-C3,1.332
C3=O4,1.209
C3-C5,1.509
C5-C6,1.512
C6=C7,1.328
C7=O8,1.152
C6-C9,1.480
C9-N10,1.362
C9=O11,1.220

angle,value (degrees)
C1-O2-C3,114.8
O2-C3-O4,123.8
O2-C3-C5,112.2
O4-C3-C5,124.0
C3-C5-C6,110.9
C5-C6-C7,119.9
C5-C6-C9,125.8
C7-C6-C9,114.2
C6-C7-O8,178.7
C6-C9-N10,115.2
C6-C9-O11,121.4
N10-C9-O11,123.4

**COC(=O)CC(=C=O)C1CCC1**

bond,length (Å)
C1-O2,1.431
O2-C3,1.340
C3=O4,1.204
C3-C5,1.513
C5-C6,1.508
C6=C7,1.315
C7=O8,1.166
C6-C9,1.499
C9-C10,1.543
C10-C11,1.544
C11-C12,1.544
C12-C9,1.554

angle,value (degrees)
C1-O2-C3,114.5
O2-C3-O4,123.7
O2-C3-C5,111.3
O4-C3-C5,124.9
C3-C5-C6,111.1
C5-C6-C7,119.8
C5-C6-C9,120.0
C7-C6-C9,120.2
C6-C7-O8,179.1
C6-C9-C10,120.1
C6-C9-C12,119.8
C10-C9-C12,88.0
C9-C10-C11,88.1
C10-C11-C12,88.3

**COC(=O)CC(=C=O)CCO**

bond,length (Å)
C1-O2,1.435
O2-C3,1.336
C3=O4,1.207
C3-C5,1.515
C5-C6,1.500
C6=C7,1.316
C7=O8,1.164
C6-C9,1.510
C9-C10,1.526
C10-O11,1.406

angle,value (degrees)
C1-O2-C3,114.7
O2-C3-O4,123.4
O2-C3-C5,110.7
O4-C3-C5,125.9
C3-C5-C6,114.3
C5-C6-C7,119.2
C5-C6-C9,121.4
C7-C6-C9,119.3
C6-C7-O8,178.7
C6-C9-C10,113.3
C9-C10-O11,112.4

**COC(=O)CC(F)=C=O**

bond,length (Å)
C1-O2,1.434
O2-C3,1.340
C3=O4,1.200
C3-C5,1.518
C5-C6,1.479
C6-F7,1.355
C6=C8,1.320
C8=O9,1.165

angle,value (degrees)
C1-O2-C3,114.3
O2-C3-O4,124.4
O2-C3-C5,110.2
O4-C3-C5,125.4
C3-C5-C6,112.7
C5-C6-F7,116.9
C5-C6-C8,124.9
F7-C6-C8,118.1
C6-C8-O9,177.9

**COCC(=C=O)CC(C)C**

bond,length (Å)
C1-O2,1.411
O2-C3,1.413
C3-C4,1.506
C4=C5,1.314
C5=O6,1.166
C4-C7,1.510
C7-C8,1.531
C8-C9,1.522
C8-C10,1.523

angle,value (degrees)
C1-O2-C3,112.4
O2-C3-C4,112.7
C3-C4-C5,118.9
C3-C4-C7,120.1
C5-C4-C7,120.9
C4-C5-O6,179.4
C4-C7-C8,113.9
C7-C8-C9,111.4
C7-C8-C10,109.5
C9-C8-C10,110.9